Computed effects of one substituent (isolated molecules, 298.15 K, ±2 kJ/mol):

Bond dissociation enthalpy:

substituent,molecule,product,bond dissociation enthalpy (kJ/mol)
H,OCC1CNCCO1,OCC1[CH]NCCO1 + [H],387.8
amino,NN1CCOC(CO)C1,NN1[CH]C(CO)OCC1 + [H],391.8
nitro,O=[N+]([O-])N1CCOC(CO)C1,O=[N+]([O-])N1[CH]C(CO)OCC1 + [H],394.6
methylthio,CSN1CCOC(CO)C1,CSN1[CH]C(CO)OCC1 + [H],396.7
ethyl,CCN1CCOC(CO)C1,CCN1[CH]C(CO)OCC1 + [H],388.2
dimethylamino,CN(C)N1CCOC(CO)C1,CN(C)N1[CH]C(CO)OCC1 + [H],388.3
methyl,CN1CCOC(CO)C1,CN1[CH]C(CO)OCC1 + [H],388.5
cyclopropyl,OCC1CN(C2CC2)CCO1,OCC1[CH]N(C2CC2)CCO1 + [H],393.2
methoxy,CON1CCOC(CO)C1,CON1[CH]C(CO)OCC1 + [H],402.0
acetoxy,CC(=O)ON1CCOC(CO)C1,CC(=O)ON1[CH]C(CO)OCC1 + [H],402.6
acetamido,CC(=O)NN1CCOC(CO)C1,CC(=O)NN1[CH]C(CO)OCC1 + [H],401.0
isopropyl,CC(C)N1CCOC(CO)C1,CC(C)N1[CH]C(CO)OCC1 + [H],387.1
methylsulfonyl,CS(=O)(=O)N1CCOC(CO)C1,CS(=O)(=O)N1[CH]C(CO)OCC1 + [H],399.5
mercapto,OCC1CN(S)CCO1,OCC1[CH]N(S)CCO1 + [H],395.6
cyano,N#CN1CCOC(CO)C1,N#CN1[CH]C(CO)OCC1 + [H],400.4
hydroxymethyl,OCC1CN(CO)CCO1,OCC1[CH]N(CO)CCO1 + [H],386.7
acetyl,CC(=O)N1CCOC(CO)C1,CC(=O)N1[CH]C(CO)OCC1 + [H],388.2
trifluoromethyl,OCC1CN(C(F)(F)F)CCO1,OCC1[CH]N(C(F)(F)F)CCO1 + [H],402.4
aminomethyl,NCN1CCOC(CO)C1,NCN1[CH]C(CO)OCC1 + [H],392.2
vinyl,C=CN1CCOC(CO)C1,C=CN1[CH]C(CO)OCC1 + [H],386.9

Proton affinity:

substituent,molecule,product,proton affinity (kJ/mol)
methoxy,COc1nc(C(C)C)c[nH]1,COc1[nH]cc(C(C)C)[nH+]1,964.8
carboxy,CC(C)c1c[nH]c(C(=O)O)n1,CC(C)c1c[nH]c(C(=O)O)[nH+]1,934.9
acetyl,CC(=O)c1nc(C(C)C)c[nH]1,CC(=O)c1[nH]cc(C(C)C)[nH+]1,938.0
chloro,CC(C)c1c[nH]c(Cl)n1,CC(C)c1c[nH]c(Cl)[nH+]1,941.0
benzyl,CC(C)c1c[nH]c(Cc2ccccc2)n1,CC(C)c1c[nH]c(Cc2ccccc2)[nH+]1,998.3
methylthio,CSc1nc(C(C)C)c[nH]1,CSc1[nH]cc(C(C)C)[nH+]1,972.2
bromo,CC(C)c1c[nH]c(Br)n1,CC(C)c1c[nH]c(Br)[nH+]1,945.8
vinyl,C=Cc1nc(C(C)C)c[nH]1,C=Cc1[nH]cc(C(C)C)[nH+]1,977.1
fluoro,CC(C)c1c[nH]c(F)n1,CC(C)c1c[nH]c(F)[nH+]1,923.8
H,CC(C)c1c[nH]cn1,CC(C)c1c[nH]c[nH+]1,965.2
ethynyl,C#Cc1nc(C(C)C)c[nH]1,C#Cc1[nH]cc(C(C)C)[nH+]1,963.4
methyl,Cc1nc(C(C)C)c[nH]1,Cc1[nH]cc(C(C)C)[nH+]1,984.3
methoxycarbonyl,COC(=O)c1nc(C(C)C)c[nH]1,COC(=O)c1[nH]cc(C(C)C)[nH+]1,958.9
aminomethyl,CC(C)c1c[nH]c(CN)n1,CC(C)c1c[nH]c(CN)[nH+]1,993.9
amino,CC(C)c1c[nH]c(N)n1,CC(C)c1c[nH]c(N)[nH+]1,984.5
cyclopropyl,CC(C)c1c[nH]c(C2CC2)n1,CC(C)c1c[nH]c(C2CC2)[nH+]1,988.9
ethyl,CCc1nc(C(C)C)c[nH]1,CCc1[nH]cc(C(C)C)[nH+]1,990.5
hydroxymethyl,CC(C)c1c[nH]c(CO)n1,CC(C)c1c[nH]c(CO)[nH+]1,979.7
dimethylamino,CC(C)c1c[nH]c(N(C)C)n1,CC(C)c1c[nH]c(N(C)C)[nH+]1,1006.8
mercapto,CC(C)c1c[nH]c(S)n1,CC(C)c1c[nH]c(S)[nH+]1,962.7